Tautomers, computed (isolated molecules, 298.15 K, ±0.02 eV):

tautomer A: tautomer B | ΔH (A to B) (eV) | ΔG (A to B) (eV) | B at equilibrium (%)
CC(C)COC(=O)C(N)C#N: CC(C)COC(O)=C(N)C#N | 0.606 | 0.612 | <1
CC(C)COC(=O)C(N)C#N: CC(C)COC(O)C(=N)C#N | 0.887 | 0.886 | <1
CC(C)COC(=O)C(N)C(=O)O: CC(C)COC(=O)C(=N)C(O)O | 0.940 | 0.910 | <1
CC(C)COC(=O)C(N)C(=O)O: CC(C)COC(O)C(=N)C(=O)O | 0.959 | 0.936 | <1
CC(C)COC(=O)C(N)C(=O)O: CC(C)COC(O)=C(N)C(=O)O | 0.366 | 0.385 | <1
CC(C)COC(=O)C(N)C(=O)O: CC(C)COC(=O)C(N)=C(O)O | 0.468 | 0.465 | <1
CC(C)COC(=O)C(N)C(C)(C)C: CC(C)COC(O)=C(N)C(C)(C)C | 1.134 | 1.117 | <1
CC(C)COC(=O)C(N)C(C)(C)C: CC(C)COC(O)C(=N)C(C)(C)C | 0.871 | 0.863 | <1
CC(C)COC(=O)C(N)C(C)C: CC(C)COC(O)C(=N)C(C)C | 0.810 | 0.842 | <1
CC(C)COC(=O)C(N)C(C)C: CC(C)=C(N)C(O)OCC(C)C | 0.970 | 0.953 | <1
CC(C)COC(=O)C(N)C(C)C: CC(C)COC(O)=C(N)C(C)C | 1.129 | 1.131 | <1
CC(C)COC(=O)C(N)C(F)(F)F: CC(C)COC(O)C(=N)C(F)(F)F | 1.078 | 1.086 | <1
CC(C)COC(=O)C(N)C(F)(F)F: CC(C)COC(O)=C(N)C(F)(F)F | 0.904 | 0.904 | <1
CC(C)COC(=O)C(N)C(N)=O: CC(C)COC(O)C(=N)C(=N)O | 1.414 | 1.421 | <1
CC(C)COC(=O)C(N)C(N)=O: CC(C)COC(O)=C(N)C(N)=O | 0.373 | 0.367 | <1
CC(C)COC(=O)C(N)C(N)=O: CC(C)COC(=O)C(=N)C(N)O | 0.939 | 0.928 | <1
CC(C)COC(=O)C(N)C(N)=O: CC(C)COC(O)=C(N)C(=N)O | 1.310 | 1.286 | <1
CC(C)COC(=O)C(N)C1CC1: CC(C)COC(O)C(N)=C1CC1 | 1.347 | 1.340 | <1
CC(C)COC(=O)C(N)C1CC1: CC(C)COC(O)C(=N)C1CC1 | 0.775 | 0.786 | <1
CC(C)COC(=O)C(N)C1CC1: CC(C)COC(O)=C(N)C1CC1 | 1.083 | 1.096 | <1
CC(C)COC(=O)C(N)CO: CC(C)COC(O)C(=N)CO | 0.909 | 0.914 | <1
CC(C)COC(=O)C(N)CO: CC(C)COC(O)C(N)C=O | 0.683 | 0.691 | <1
CC(C)COC(=O)C(N)CO: CC(C)COC(O)=C(N)CO | 1.181 | 1.183 | <1
CC(C)COC(=O)C(N)CO: CC(C)COC(O)C(N)=CO | 0.986 | 0.973 | <1